## Enthalpies of homolysis of C#CN1CCOC(OC(C)=O)C1 (computed, gas phase, 298.15 K, ±0.5 kcal/mol)

{"bond": "C-N", "radicals_formed": "[C]#C + CC(=O)OC1C[N]CCO1", "enthalpy_of_homolysis_kcal_per_mol": 114.3}
{"bond": "C-O", "radicals_formed": "C#CN1C[CH]OCC1 + CC([O])=O", "enthalpy_of_homolysis_kcal_per_mol": 90.9}
{"bond": "C-O", "radicals_formed": "C#CN1CCOC([O])C1 + acetyl radical, C[C]=O", "enthalpy_of_homolysis_kcal_per_mol": 95.4}
{"bond": "C-C", "radicals_formed": "C#CN1CCOC(O[C]=O)C1 + methyl radical, [CH3]", "enthalpy_of_homolysis_kcal_per_mol": 93.9}
{"bond": "C-H", "radicals_formed": "[C]#CN1CCOC(OC(C)=O)C1 + hydrogen atom, [H]", "enthalpy_of_homolysis_kcal_per_mol": 113.3}
{"bond": "C-H", "radicals_formed": "C#CN1[CH]COC(OC(C)=O)C1 + hydrogen atom, [H]", "enthalpy_of_homolysis_kcal_per_mol": 94.5}
{"bond": "C-H", "radicals_formed": "C#CN1C[CH]OC(OC(C)=O)C1 + hydrogen atom, [H]", "enthalpy_of_homolysis_kcal_per_mol": 98.6}
{"bond": "C-H", "radicals_formed": "C#CN1CCO[C](OC(C)=O)C1 + hydrogen atom, [H]", "enthalpy_of_homolysis_kcal_per_mol": 99.4}
{"bond": "C-H", "radicals_formed": "C#CN1CCOC(OC([CH2])=O)C1 + hydrogen atom, [H]", "enthalpy_of_homolysis_kcal_per_mol": 98.7}
{"bond": "C-H", "radicals_formed": "C#CN1[CH]C(OC(C)=O)OCC1 + hydrogen atom, [H]", "enthalpy_of_homolysis_kcal_per_mol": 93.1}